Computed conformers (isolated molecules, atoms numbered as in the SMILES, hydrogens last, ±0.004 eV):

Cc1ccc(C=C=CB(O)O)cc1:

conformer: shape, energy above the lowest (eV)
1: C4-C5-C6-C7 1°; C7-C8-B9-O10 -179°; C8-B9-O10-H21 -180°; C8-B9-O11-H22 0°, 0.000
2: C4-C5-C6-C7 179°; C7-C8-B9-O10 1°; C8-B9-O10-H21 -180°; C8-B9-O11-H22 0°, 0.112
3: C4-C5-C6-C7 -1°; C7-C8-B9-O10 -1°; C8-B9-O10-H21 180°; C8-B9-O11-H22 180°, 0.208
4: C4-C5-C6-C7 -177°; C7-C8-B9-O10 -180°; C8-B9-O10-H21 -180°; C8-B9-O11-H22 -180°, 0.209

O=C(N[C@H]1CCCCO1)[C@@H]1CCCCN1:

1: O1-C2-N3-C4 2°; C2-N3-C4-C5 84°; O1-C2-C10-C11 -79°; N3 on C4 equatorial; C2 on C10 equatorial, 0.000
2: O1-C2-N3-C4 -4°; C2-N3-C4-C5 94°; O1-C2-C10-C11 -32°; N3 on C4 equatorial; C2 on C10 equatorial, 0.039
3: O1-C2-N3-C4 15°; C2-N3-C4-C5 -53°; O1-C2-C10-C11 -23°; N3 on C4 equatorial; C2 on C10 equatorial; hydrogen bond N3-H···N15 2.13 Å, 0.126
4: O1-C2-N3-C4 176°; C2-N3-C4-C5 154°; O1-C2-C10-C11 14°; N3 on C4 equatorial; C2 on C10 equatorial; hydrogen bond N15-H···O9 2.11 Å, 0.175
5: O1-C2-N3-C4 12°; C2-N3-C4-C5 -51°; O1-C2-C10-C11 168°; N3 on C4 equatorial; C2 on C10 equatorial, 0.227

C(=C/[C@H]1CCC[C@H]2CC[C@H]21)/c1cccnc1:

1: C1-C2-C3-C4 112°; C2-C1-C11-C12 138°, 0.000
2: C1-C2-C3-C4 123°; C2-C1-C11-C12 -138°, 0.001
3: C1-C2-C3-C4 126°; C2-C1-C11-C12 -85°; C2 on C3 equatorial; C8 on C7 axial; C9 on C10 axial, 0.063
4: C1-C2-C3-C4 -17°; C2-C1-C11-C12 99°, 0.158
5: C1-C2-C3-C4 -18°; C2-C1-C11-C12 -93°, 0.160

C(=C\[C@H]1CCC[C@H]2CC[C@@H]21)/c1cccnc1:

1: C1-C2-C3-C4 122°; C2-C1-C11-C12 -9°; C2 on C3 equatorial; C8 on C7 equatorial; C9 on C10 equatorial, 0.000
2: C1-C2-C3-C4 124°; C2-C1-C11-C12 -159°; C2 on C3 equatorial; C8 on C7 equatorial; C9 on C10 equatorial, 0.015
3: C1-C2-C3-C4 -1°; C2-C1-C11-C12 -5°; C2 on C3 equatorial; C8 on C7 equatorial; C9 on C10 equatorial, 0.030
4: C1-C2-C3-C4 -2°; C2-C1-C11-C12 -177°; C2 on C3 equatorial; C8 on C7 equatorial; C9 on C10 equatorial, 0.049
5: C1-C2-C3-C4 127°; C2-C1-C11-C12 16°, 0.207